Calculated tautomeric equilibria (gas phase, 298.15 K, ±0.5 kcal/mol)

tautomer A: tautomer B; ΔH (A to B) (kcal/mol); ΔG (A to B) (kcal/mol); B at equilibrium (%)
- CSCN=C(O)CP(=O)(O)O: CSCNC(=O)CP(=O)(O)O; -11.1; -12.1; >99
- CSCNC(O)=CP(=O)(O)O: CSCNC(=O)CP(=O)(O)O; -14.2; -14.2; >99